**Calculated acidities (isolated molecules, 298.15 K, from a machine-learned potential, ±0.5 kcal/mol)**

**N#CN1CCC(O)CC1=O**

| ion formed | atom | deprotonation enthalpy (kcal/mol) |
| --- | --- | --- |
| N#CN1CCC(O)[CH-]C1=O | C | 346.0 |
| N#CN1CCC([O-])CC1=O | O | 352.7 |

**COC(=O)C(C)C**

| ion formed | atom | deprotonation enthalpy (kcal/mol) |
| --- | --- | --- |
| COC(=O)[C-](C)C | C | 374.0 |

**aminomethylacetylene, C#CCN**

| ion formed | atom | deprotonation enthalpy (kcal/mol) |
| --- | --- | --- |
| [C-]#CCN | C | 377.6 |
| C#CC[NH-] | N | 392.4 |

**CC(=O)Oc1ccc(N(C)C)nc1**

| ion formed | atom | deprotonation enthalpy (kcal/mol) |
| --- | --- | --- |
| [CH2-]C(=O)Oc1ccc(N(C)C)nc1 | C | 361.7 |

**CC(=O)NCC(C(=O)NCCN)C(F)(F)F**

| ion formed | atom | deprotonation enthalpy (kcal/mol) |
| --- | --- | --- |
| CC(=O)[N-]CC(C(=O)NCCN)C(F)(F)F | N | 340.3 |
| CC(=O)NCC(C(=O)[N-]CCN)C(F)(F)F | N | 342.0 |
| CC(=O)NC[C-](C(=O)NCCN)C(F)(F)F | C | 352.1 |
| [CH2-]C(=O)NCC(C(=O)NCCN)C(F)(F)F | C | 358.6 |

**CN(C)C(N)C(=O)OCCN**

| ion formed | atom | deprotonation enthalpy (kcal/mol) |
| --- | --- | --- |
| CN(C)[C-](N)C(=O)OCCN | C | 368.3 |
| CN(C)C([NH-])C(=O)OCCN | N | 378.5 |
| CN(C)C(N)C(=O)OCC[NH-] | N | 387.0 |

**COCCC(=O)Oc1ccccc1**

| ion formed | atom | deprotonation enthalpy (kcal/mol) |
| --- | --- | --- |
| COC[CH-]C(=O)Oc1ccccc1 | C | 357.6 |

**CN(C)CC(C#N)C(=O)O**

| ion formed | atom | deprotonation enthalpy (kcal/mol) |
| --- | --- | --- |
| CN(C)CC(C#N)C(=O)[O-] | O | 330.8 |
| CN(C)C[C-](C#N)C(=O)O | C | 334.9 |